## Computed electron affinities of radicals (isolated molecules, 298.15 K, ±0.5 kcal/mol)

{"radical": "[CH2]C(=O)[Si](C)(C)C", "anion": "[CH2-]C(=O)[Si](C)(C)C", "electron_affinity_kcal_per_mol": 48.0}
{"radical": "[CH2]C(=O)c1ccncc1", "anion": "[CH2-]C(=O)c1ccncc1", "electron_affinity_kcal_per_mol": 54.6}
{"radical": "CC(C)(C)C(=O)[CH]C(F)(F)F", "anion": "CC(C)(C)C(=O)[CH-]C(F)(F)F", "electron_affinity_kcal_per_mol": 64.5}
{"radical": "CC(C)(C)C(=O)[CH]OC(F)(F)F", "anion": "CC(C)(C)C(=O)[CH-]OC(F)(F)F", "electron_affinity_kcal_per_mol": 52.1}